Calculated bond strengths (gas phase, 298.15 K, ±0.5 kcal/mol):

**C[Si](C)(C)CN=C=N**

bond: radicals formed, bond dissociation enthalpy (kcal/mol)
C-Si: [CH3] + C[Si](C)CN=C=N, 92.8
C-Si: C[Si](C)C + [CH2]N=C=N, 82.6
C-N: [CH2][Si](C)(C)C + [N]=C=N, 71.2
C-H: [CH2][Si](C)(C)CN=C=N + [H], 101.1
C-H: C[Si](C)(C)[CH]N=C=N + [H], 89.9
N-H: C[Si](C)(C)CN=C=[N] + [H], 84.3

**C=Cc1ccc(N)o1**

C-C: [CH]=C + Nc1cc[c]o1, 127.5
C-N: C=Cc1cc[c]o1 + [NH2], 111.5
C-H: [CH]=Cc1ccc(N)o1 + [H], 112.7
C-H: C=[C]c1ccc(N)o1 + [H], 103.7
C-H: C=Cc1[c]cc(N)o1 + [H], 119.6
C-H: C=Cc1c[c]c(N)o1 + [H], 120.6
N-H: C=Cc1ccc([NH])o1 + [H], 75.4